Computed bond lengths and angles (gas phase, atoms numbered as in the SMILES, hydrogens last):

**O=C=C(C[C@H]1CO1)OC(F)(F)F**

bond,length (Å)
O1=C2,1.159
C2=C3,1.324
C3-C4,1.492
C4-C5,1.510
C5-C6,1.460
C6-O7,1.434
C3-O8,1.408
O8-C9,1.355
C9-F10,1.318
C9-F11,1.333
C9-F12,1.331
O7-C5,1.424

angle,value (degrees)
O1-C2-C3,177.9
C2-C3-C4,123.5
C2-C3-O8,116.5
C4-C3-O8,119.0
C3-C4-C5,114.2
C4-C5-C6,122.9
C4-C5-O7,115.2
C6-C5-O7,59.6
C5-C6-O7,59.0
C6-O7-C5,61.4
C3-O8-C9,114.3
O8-C9-F10,107.5
O8-C9-F11,112.4
O8-C9-F12,112.1

**COC[C@H](O)Cc1ccc(N)cc1**

bond,length (Å)
C1-O2,1.409
O2-C3,1.415
C3-C4,1.514
C4-O5,1.418
C4-C6,1.531
C6-C7,1.502
C7:C8,1.394
C8:C9,1.389
C9:C10,1.395
C10-N11,1.399
C10:C12,1.395
C12:C13,1.389
C13:C7,1.394

angle,value (degrees)
C1-O2-C3,111.7
O2-C3-C4,107.5
C3-C4-O5,110.1
C3-C4-C6,112.7
O5-C4-C6,110.6
C4-C6-C7,112.9
C6-C7-C8,121.1
C6-C7-C13,121.2
C8-C7-C13,117.6
C7-C8-C9,121.5
C8-C9-C10,120.4
C9-C10-N11,120.7
C9-C10-C12,118.6
N11-C10-C12,120.7

**C=C[C@]1(N(C)[C@H]2CCN[C@@H]2Br)C[C@H](C(F)F)N[C@H]1[Si](C)(C)C**

bond,length (Å)
C1=C2,1.334
C2-C3,1.521
C3-N4,1.479
N4-C5,1.459
N4-C6,1.466
C6-C7,1.549
C7-C8,1.532
C8-N9,1.459
N9-C10,1.389
C10-Br11,2.076
C3-C12,1.538
C12-C13,1.537
C13-C14,1.507
C14-F15,1.361
C14-F16,1.363
C13-N17,1.461
N17-C18,1.478
C18-Si19,1.915
Si19-C20,1.871
Si19-C21,1.876
Si19-C22,1.870
C18-C3,1.544
C10-C6,1.543

angle,value (degrees)
C1-C2-C3,127.1
C2-C3-N4,112.5
C2-C3-C12,111.3
C2-C3-C18,108.2
N4-C3-C12,111.0
N4-C3-C18,112.6
C12-C3-C18,100.7
C3-N4-C5,112.7
C3-N4-C6,113.9
C5-N4-C6,113.0
N4-C6-C7,112.2
N4-C6-C10,115.8
C7-C6-C10,102.3
C6-C7-C8,106.4